Computed positions (Å), relaxed molecules. Atoms in no particular order

H1: at (-1.26, -0.37, -4.02)
H2: at (1.17, -0.20, -3.96)
O3: at (-0.90, -1.64, -2.44)
H4: at (-0.19, 1.33, 4.81)
C5: at (0.66, 1.11, -0.79)
C6: at (-2.24, -2.09, -2.37)
H7: at (-0.39, 0.93, -0.66)
C8: at (0.61, 0.07, -3.07)
C9: at (-0.20, -1.46, 2.87)
C10: at (1.23, 2.29, -0.05)
H11: at (-0.53, -2.48, 2.92)
H12: at (0.93, 2.24, 2.77)
C13: at (1.24, 0.72, -2.08)
H14: at (0.57, -1.57, 0.87)
C15: at (1.50, 0.91, 0.46)
C16: at (-0.01, 0.71, 3.94)
C17: at (0.61, 1.21, 2.80)
H18: at (2.29, 0.95, -2.21)
F19: at (-1.00, -1.11, 5.05)
C20: at (-0.40, -0.62, 3.95)
H21: at (-1.42, 0.35, -2.42)
C22: at (0.42, -0.94, 1.74)
H23: at (-2.83, -1.44, -1.73)
C24: at (-0.82, -0.35, -3.01)
H25: at (2.04, 2.83, -0.51)
H26: at (2.49, 0.53, 0.28)
C27: at (0.83, 0.40, 1.69)
H28: at (0.53, 2.91, 0.50)
H29: at (-2.70, -2.12, -3.36)
H30: at (-2.22, -3.09, -1.95)

Bonds of each atom but hydrogen, with their lengths:
O3: C6 1.42, C24 1.41
C5: H7 1.07, C10 1.50, C13 1.47, C15 1.52
C6: O3 1.42, H23 1.09, H29 1.09, H30 1.08
C8: H2 1.09, C13 1.34, C24 1.49
C9: H11 1.07, C20 1.38, C22 1.39
C10: C5 1.50, C15 1.50, H25 1.08, H28 1.08
C13: C5 1.47, C8 1.34, H18 1.08
C15: C5 1.52, C10 1.50, H26 1.08, C27 1.49
C16: H4 1.08, C17 1.39, C20 1.39
C17: H12 1.08, C16 1.39, C27 1.39
F19: C20 1.35
C20: C9 1.38, C16 1.39, F19 1.35
C22: C9 1.39, H14 1.08, C27 1.40
C24: H1 1.10, O3 1.41, C8 1.49, H21 1.09
C27: C15 1.49, C17 1.39, C22 1.40

Double bond: C8=C13
Aromatic bonds: C9:C20, C9:C22, C16:C17, C16:C20, C17:C27, C22:C27

SMILES: COC/C=C\[C@@H]1C[C@H]1c1ccc(F)cc1

Atoms in the order of the SMILES: C6, O3, C24, C8, C13, C5, C10, C15, C27, C17, C16, C20, F19, C9, C22


H1: at (2.21, -1.75, -5.08)
N2: at (-0.08, -2.05, -1.94)
H3: at (-1.75, -1.59, 0.93)
C4: at (-0.92, -2.26, -0.93)
C5: at (0.63, -0.92, -1.87)
C6: at (0.10, 3.02, 1.96)
H7: at (-0.36, 3.42, 4.02)
C8: at (-0.72, 0.42, 2.49)
C9: at (-0.28, 0.76, 1.21)
H10: at (1.72, -2.85, -3.76)
H11: at (-1.51, -3.17, -0.98)
C12: at (-1.05, -1.39, 0.14)
C13: at (0.14, 2.06, 0.95)
H14: at (0.42, 4.03, 1.75)
N15: at (0.59, -0.01, -0.89)
H16: at (0.49, -1.91, -4.64)
S17: at (1.76, -0.52, -3.14)
C18: at (-0.74, 1.37, 3.50)
C19: at (1.51, -1.91, -4.26)
H20: at (0.48, 2.31, -0.04)
C21: at (-0.34, 2.68, 3.24)
H22: at (-1.07, 1.10, 4.49)
C23: at (-0.24, -0.25, 0.13)
H24: at (-1.01, -0.60, 2.72)

Bonds of each atom but hydrogen, with their lengths:
N2: C4 1.33, C5 1.34
C4: N2 1.33, H11 1.09, C12 1.39
C5: N2 1.34, N15 1.34, S17 1.75
C6: C13 1.39, H14 1.08, C21 1.40
C8: C9 1.40, C18 1.39, H24 1.09
C9: C8 1.40, C13 1.39, C23 1.48
C12: H3 1.07, C4 1.39, C23 1.40
C13: C6 1.39, C9 1.39, H20 1.08
N15: C5 1.34, C23 1.34
S17: C5 1.75, C19 1.80
C18: C8 1.39, C21 1.39, H22 1.08
C19: H1 1.09, H10 1.09, H16 1.09, S17 1.80
C21: C6 1.40, H7 1.08, C18 1.39
C23: C9 1.48, C12 1.40, N15 1.34

Aromatic bonds: N2:C4, N2:C5, C4:C12, C5:N15, C6:C13, C6:C21, C8:C9, C8:C18, C9:C13, C12:C23, N15:C23, C18:C21

SMILES: CSc1nccc(-c2ccccc2)n1

Atoms in the order of the SMILES: C19, S17, C5, N2, C4, C12, C23, C9, C8, C18, C21, C6, C13, N15


H1: at (-3.85, 1.61, 2.04)
C2: at (-1.22, -1.69, 0.15)
H3: at (1.37, -0.21, -2.18)
H4: at (-1.41, -2.46, 0.90)
H5: at (2.25, 1.67, -1.01)
H6: at (-1.59, -2.11, -0.79)
H7: at (-2.70, 2.58, 1.12)
H8: at (0.84, -2.36, -0.23)
H9: at (2.88, -1.13, 0.02)
C10: at (-1.98, -0.49, 0.48)
C11: at (-3.35, 1.72, 1.07)
C12: at (0.27, -1.48, 0.04)
C13: at (-2.60, 0.51, 0.75)
C14: at (2.71, 0.69, -1.11)
H15: at (-4.11, 1.91, 0.32)
O16: at (2.29, 0.06, -2.30)
C17: at (2.39, -0.16, 0.12)
C18: at (0.91, -0.34, 0.27)
H19: at (3.78, 0.82, -1.20)
H20: at (0.33, 0.54, 0.55)
H21: at (2.80, 0.34, 1.00)

Bonds of each atom but hydrogen, with their lengths:
C2: H4 1.09, H6 1.09, C10 1.46, C12 1.51
C10: C2 1.46, C13 1.21
C11: H1 1.10, H7 1.08, C13 1.46, H15 1.08
C12: C2 1.51, H8 1.08, C18 1.33
C13: C10 1.21, C11 1.46
C14: H5 1.09, O16 1.41, C17 1.53, H19 1.08
O16: H3 0.97, C14 1.41
C17: H9 1.09, C14 1.53, C18 1.50, H21 1.09
C18: C12 1.33, C17 1.50, H20 1.09

Double bond: C12=C18
Triple bond: C10#C13

SMILES: CC#CC/C=C/CCO

Atoms in the order of the SMILES: C11, C13, C10, C2, C12, C18, C17, C14, O16


H1: at (0.20, 3.14, -2.43)
H2: at (0.80, 1.50, -2.55)
Si3: at (-1.31, 1.60, -1.23)
H4: at (-2.68, 2.02, -3.24)
H5: at (4.31, -1.20, 1.44)
C6: at (0.33, 2.21, -1.88)
C7: at (1.02, -1.94, 0.99)
H8: at (0.47, -3.07, -0.73)
C9: at (-0.33, -1.10, -0.96)
H10: at (2.72, -1.90, -0.32)
Cl11: at (-2.52, -0.48, 0.57)
H12: at (-3.37, 0.71, -2.28)
H13: at (-3.05, 2.55, 0.24)
C14: at (1.48, -1.35, 3.30)
C15: at (-2.44, 1.14, -2.65)
C16: at (2.37, -1.75, 0.70)
H17: at (-0.86, -2.73, 0.35)
C18: at (0.59, -1.74, 2.31)
H19: at (0.57, -0.72, -1.44)
H20: at (1.03, 2.42, -1.06)
C21: at (3.27, -1.35, 1.67)
H22: at (-2.27, 3.81, -0.72)
C23: at (-2.10, 2.90, -0.15)
H24: at (-0.32, 0.33, 0.65)
C25: at (2.82, -1.16, 2.97)
H26: at (-1.45, 3.15, 0.70)
C27: at (0.04, -2.31, -0.09)
C28: at (-0.96, 0.06, -0.19)
H29: at (-0.45, -1.88, 2.55)
Cl30: at (3.94, -0.66, 4.20)
H31: at (-1.01, -1.42, -1.75)
H32: at (-1.97, 0.41, -3.31)
H33: at (1.15, -1.19, 4.32)

Bonds of each atom but hydrogen, with their lengths:
Si3: C6 1.87, C15 1.87, C23 1.87, C28 1.89
C6: H1 1.09, H2 1.08, Si3 1.87, H20 1.10
C7: C16 1.39, C18 1.40, C27 1.50
C9: H19 1.09, C27 1.54, C28 1.53, H31 1.09
Cl11: C28 1.82
C14: C18 1.39, C25 1.39, H33 1.08
C15: Si3 1.87, H4 1.09, H12 1.09, H32 1.09
C16: C7 1.39, H10 1.09, C21 1.38
C18: C7 1.40, C14 1.39, H29 1.08
C21: H5 1.08, C16 1.38, C25 1.39
C23: Si3 1.87, H13 1.08, H22 1.09, H26 1.10
C25: C14 1.39, C21 1.39, Cl30 1.74
C27: C7 1.50, H8 1.08, C9 1.54, H17 1.09
C28: Si3 1.89, C9 1.53, Cl11 1.82, H24 1.09
Cl30: C25 1.74

Aromatic bonds: C7:C16, C7:C18, C14:C18, C14:C25, C16:C21, C21:C25

SMILES: C[Si](C)(C)[C@@H](Cl)CCc1ccc(Cl)cc1

Atoms in the order of the SMILES: C15, Si3, C6, C23, C28, Cl11, C9, C27, C7, C18, C14, C25, Cl30, C21, C16


C1: at (-1.23, 1.38, -1.57)
O2: at (-0.65, 0.80, 3.31)
H3: at (-0.92, -0.53, 0.45)
H4: at (1.28, 1.47, 3.25)
O5: at (-2.38, -0.48, 2.72)
H6: at (1.82, -2.45, -3.64)
C7: at (1.78, -2.01, -2.66)
H8: at (0.62, -2.66, 0.46)
H9: at (-3.95, 0.63, 0.93)
P10: at (-1.92, 1.67, 0.11)
H11: at (-1.82, 1.94, -2.29)
H12: at (1.29, -0.97, 2.01)
C13: at (1.56, -0.23, 1.25)
C14: at (0.54, 0.91, 1.26)
C15: at (-3.48, 0.73, -0.05)
H16: at (0.07, 2.59, 2.58)
H17: at (2.75, 0.76, -0.97)
H18: at (2.84, -0.24, -3.22)
C19: at (2.30, -0.21, -1.15)
H20: at (-3.32, -0.26, -0.47)
H21: at (0.71, -3.66, -1.79)
C22: at (-0.89, 0.40, 1.01)
H23: at (0.84, 1.67, 0.53)
C24: at (1.10, -2.13, -0.34)
H25: at (2.53, 0.18, 1.55)
C26: at (1.16, -2.69, -1.62)
C27: at (1.67, -0.88, -0.10)
C28: at (-1.42, 0.16, 2.40)
H29: at (-4.15, 1.29, -0.70)
C30: at (0.38, 1.55, 2.64)
H31: at (-0.20, 1.73, -1.63)
H32: at (-1.25, 0.32, -1.84)
C33: at (2.35, -0.77, -2.42)

Bonds of each atom but hydrogen, with their lengths:
C1: P10 1.84, H11 1.09, H31 1.09, H32 1.09
O2: C28 1.35, C30 1.44
O5: C28 1.20
C7: H6 1.07, C26 1.39, C33 1.39
P10: C1 1.84, C15 1.83, C22 1.87
C13: H12 1.09, C14 1.53, H25 1.09, C27 1.50
C14: C13 1.53, C22 1.54, H23 1.10, C30 1.53
C15: H9 1.09, P10 1.83, H20 1.09, H29 1.09
C19: H17 1.08, C27 1.40, C33 1.39
C22: H3 1.09, P10 1.87, C14 1.54, C28 1.51
C24: H8 1.07, C26 1.40, C27 1.39
C26: C7 1.39, H21 1.08, C24 1.40
C27: C13 1.50, C19 1.40, C24 1.39
C28: O2 1.35, O5 1.20, C22 1.51
C30: O2 1.44, H4 1.09, C14 1.53, H16 1.09
C33: C7 1.39, H18 1.08, C19 1.39

Double bond: O5=C28
Aromatic bonds: C7:C26, C7:C33, C19:C27, C19:C33, C24:C26, C24:C27

SMILES: CP(C)[C@@H]1C(=O)OC[C@H]1Cc1ccccc1

Atoms in the order of the SMILES: C15, P10, C1, C22, C28, O5, O2, C30, C14, C13, C27, C19, C33, C7, C26, C24


H1: at (-1.41, 0.88, 2.35)
F2: at (4.95, -1.02, 0.25)
F3: at (3.79, -2.42, -0.89)
F4: at (4.10, -2.75, 1.21)
H5: at (-0.92, 1.61, -1.22)
C6: at (0.26, 0.37, 1.10)
H7: at (-3.73, -0.22, 0.03)
H8: at (-2.84, 2.14, -2.70)
C9: at (1.48, -1.71, 1.00)
C10: at (3.87, -1.80, 0.29)
H11: at (-1.54, 0.01, -3.00)
C12: at (-2.21, 0.08, -2.16)
C13: at (0.31, -1.02, 1.25)
H14: at (3.48, 0.89, 0.14)
H15: at (-0.87, 2.17, 1.27)
C16: at (-2.98, 1.35, -1.98)
H17: at (-2.67, -0.84, -1.84)
H18: at (1.52, -2.79, 1.13)
C19: at (-2.09, 0.68, 0.36)
H20: at (-3.97, 1.28, -1.55)
C21: at (-1.04, 1.10, 1.35)
H22: at (1.38, 2.12, 0.58)
N23: at (-3.10, 0.02, 0.79)
C24: at (2.59, 0.35, 0.44)
H25: at (-0.58, -1.55, 1.56)
C26: at (-1.82, 1.04, -1.06)
C27: at (2.62, -1.02, 0.60)
C28: at (1.41, 1.04, 0.70)

Bonds of each atom but hydrogen, with their lengths:
F2: C10 1.33
F3: C10 1.34
F4: C10 1.34
C6: C13 1.40, C21 1.51, C28 1.39
C9: C13 1.38, H18 1.09, C27 1.39
C10: F2 1.33, F3 1.34, F4 1.34, C27 1.51
C12: H11 1.08, C16 1.50, H17 1.08, C26 1.51
C13: C6 1.40, C9 1.38, H25 1.08
C16: H8 1.08, C12 1.50, H20 1.08, C26 1.51
C19: C21 1.50, N23 1.28, C26 1.49
C21: H1 1.09, C6 1.51, H15 1.09, C19 1.50
N23: H7 1.02, C19 1.28
C24: H14 1.08, C27 1.38, C28 1.39
C26: H5 1.08, C12 1.51, C16 1.51, C19 1.49
C27: C9 1.39, C10 1.51, C24 1.38
C28: C6 1.39, H22 1.09, C24 1.39

Double bond: C19=N23
Aromatic bonds: C6:C13, C6:C28, C9:C13, C9:C27, C24:C27, C24:C28

SMILES: N=C(Cc1ccc(C(F)(F)F)cc1)C1CC1

Atoms in the order of the SMILES: N23, C19, C21, C6, C28, C24, C27, C10, F4, F2, F3, C9, C13, C26, C12, C16